Computed bond dissociation enthalpy by substituent (gas phase, 298.15 K, ±2 kJ/mol)

{"substituent": "aminomethyl", "molecule": "NCc1cccc(B(O)O)c1", "product": "NCc1c[c]cc(B(O)O)c1 + [H]", "bond_dissociation_enthalpy_kj_per_mol": 468.9}
{"substituent": "silyl", "molecule": "OB(O)c1cccc([SiH3])c1", "product": "OB(O)c1c[c]cc([SiH3])c1 + [H]", "bond_dissociation_enthalpy_kj_per_mol": 469.5}
{"substituent": "methoxycarbonyl", "molecule": "COC(=O)c1cccc(B(O)O)c1", "product": "COC(=O)c1c[c]cc(B(O)O)c1 + [H]", "bond_dissociation_enthalpy_kj_per_mol": 471.7}
{"substituent": "bromo", "molecule": "OB(O)c1cccc(Br)c1", "product": "OB(O)c1c[c]cc(Br)c1 + [H]", "bond_dissociation_enthalpy_kj_per_mol": 471.0}
{"substituent": "chloromethyl", "molecule": "OB(O)c1cccc(CCl)c1", "product": "OB(O)c1c[c]cc(CCl)c1 + [H]", "bond_dissociation_enthalpy_kj_per_mol": 471.6}
{"substituent": "H", "molecule": "OB(O)c1ccccc1", "product": "OB(O)c1c[c]ccc1 + [H]", "bond_dissociation_enthalpy_kj_per_mol": 470.4}